Conformers of FC(F)(F)c1ccc(/C=C\S)cc1 (calculated, gas phase, atoms numbered as in the SMILES, hydrogens last, ±0.4 kJ/mol):

| conformer | shape | energy above the lowest (kJ/mol) |
| --- | --- | --- |
| 1 | F1-C2-C5-C6 105°; C7-C8-C9-C10 25°; C9-C10-S11-H18 170° | 0.00 |
| 2 | F1-C2-C5-C6 -17°; C7-C8-C9-C10 -136°; C9-C10-S11-H18 7° | 1.82 |